**Conformers of Cn1cc(NS(=O)(=O)c2ccncn2)cn1 (calculated, gas phase, atoms numbered as in the SMILES, hydrogens last, ±0.4 kJ/mol)**

conformer: shape | ΔE (kJ/mol)
- 1: C3-C4-N5-S6 73°; C4-N5-S6-O7 -54°; N5-S6-C9-C10 -132° | 0.00
- 2: C3-C4-N5-S6 74°; C4-N5-S6-O7 174°; N5-S6-C9-C10 -133° | 0.12
- 3: C3-C4-N5-S6 -101°; C4-N5-S6-O7 173°; N5-S6-C9-C10 -131° | 3.40
- 4: C3-C4-N5-S6 -104°; C4-N5-S6-O7 -53°; N5-S6-C9-C10 -134° | 3.60
- 5: C3-C4-N5-S6 61°; C4-N5-S6-O7 -180°; N5-S6-C9-C10 111° | 9.84